Computed forces (±0.009 eV/Å), one bond to hydrogen stretched or pressed. Atoms in the order of the SMILES, hydrogens last

molecule                 bond    relaxed length (Å)  length (Å)  force on H, away from its neighbour (eV/Å)  energy above the relaxed shape (eV)
C=C[C@@H](S)O/C=C/C(F)F  C3–H14  1.090               0.958       6.373                                       0.366